**Reaction enthalpies from bond strengths, computed (gas phase, 298.15 K, bond dissociation enthalpies in kcal/mol, ±0.5 kcal/mol)**

CO[SiH2]C(C)(C)C + chloromethane (CCl) → CCO[SiH2]C(C)(C)C + hydrogen chloride (Cl)
Broken: C-H in CO[SiH2]C(C)(C)C 96.6, C-Cl in chloromethane (CCl) 83.6
Formed: C-C in CCO[SiH2]C(C)(C)C 87.9, H-Cl in hydrogen chloride (Cl) 103.0
ΔH = 180.2 - 190.9 = -10.7 kcal/mol

NCC(O)CO + chloromethane (CCl) → methanol (CO) + NCC(O)CCl
Broken: O-C in NCC(O)CO 96.9, C-Cl in chloromethane (CCl) 83.6
Formed: O-C in methanol (CO) 91.8, C-Cl in NCC(O)CCl 85.5
ΔH = 180.5 - 177.3 = 3.2 kcal/mol